Tautomers (computed, isolated molecules, 298.15 K, from a machine-learned potential, ±0.4 kcal/mol)

tautomer A: tautomer B; ΔH (A to B) (kcal/mol); ΔG (A to B) (kcal/mol); B at equilibrium (%)
- CCC(=O)C=C(O)O: CCC(=O)CC(=O)O; -4.9; -5.9; >99
- CC=C(O)CC(=O)O: CCC(=O)CC(=O)O; -8.2; -8.5; >99
- CCC(O)=CC(=O)O: CCC(=O)CC(=O)O; 2.4; 1.4; 8
- CC=C(O)CC(F)(F)F: CCC(=O)CC(F)(F)F; -9.1; -9.2; >99
- CCC(O)=CC(F)(F)F: CCC(=O)CC(F)(F)F; -8.6; -8.9; >99
- CCC(O)=CCC#N: CCC(=O)CCC#N; -12.0; -12.9; >99
- CC=C(O)CCC#N: CCC(=O)CCC#N; -10.7; -10.7; >99
- CCC(=O)CN=C(C)O: CCC(=O)CNC(C)=O; -13.5; -15.3; >99
- C=C(O)NCC(=O)CC: CCC(=O)CNC(C)=O; -25.1; -26.0; >99
- CCC(O)=CN=C(C)O: CCC(=O)CNC(C)=O; -17.3; -18.3; >99
- CCC(O)=CNC(C)=O: CCC(=O)CNC(C)=O; -7.3; -8.7; >99
- CCC(O)C=O: CCC(=O)CO; -4.2; -4.8; >99
- CC=C(O)CO: CCC(=O)CO; -11.7; -11.9; >99
- CCC(O)=CO: CCC(=O)CO; -10.5; -10.7; >99
- CC=C(O)CS(C)(=O)=O: CCC(=O)CS(C)(=O)=O; -7.5; -7.8; >99
- CCC(O)=CS(C)(=O)=O: CCC(=O)CS(C)(=O)=O; -4.4; -5.0; >99